# Conformers, calculated (gas phase, atoms numbered as in the SMILES, hydrogens last, ±0.1 kcal/mol)

## CN(C)C#CN1CCC[C@@](C(C)(C)C)(C(F)(F)F)C1

conformer: shape, relative energy (kcal/mol)
- 1: C9-C10-C11-C12 45°; C9-C10-C15-F16 165°, 0.00
- 2: C9-C10-C11-C12 165°; C9-C10-C15-F16 -76°, 0.51
- 3: C9-C10-C11-C12 76°; C9-C10-C15-F16 -168°, 0.52
- 4: C9-C10-C11-C12 -165°; C9-C10-C15-F16 68°, 2.09

## CN(C)C#Cc1cccc(NC(=O)c2ncns2)c1

- 1: C9-C10-N11-C12 -2°; C10-N11-C12-O13 0°; N11-C12-C14-N15 0°, 0.00
- 2: C9-C10-N11-C12 -1°; C10-N11-C12-O13 0°; N11-C12-C14-N15 0°, 0.02
- 3: C9-C10-N11-C12 180°; C10-N11-C12-O13 0°; N11-C12-C14-N15 0°, 0.06
- 4: C9-C10-N11-C12 179°; C10-N11-C12-O13 1°; N11-C12-C14-N15 0°, 0.10

## CN(C)C#Cc1cnnc(C(=O)NC(F)F)c1

- 1: N9-C10-C11-O12 -179°; C10-C11-N13-C14 -179°; C11-N13-C14-F15 -125°, 0.00
- 2: N9-C10-C11-O12 -179°; C10-C11-N13-C14 -179°; C11-N13-C14-F15 60°, 3.97
- 3: N9-C10-C11-O12 -166°; C10-C11-N13-C14 20°; C11-N13-C14-F15 179°, 6.33

## CN(C)/C(=C/c1cccnn1)C[C@@H]1NC[C@H]2CCCC[C@@H]21

- 1: C1-N2-C4-C5 3°; C4-C5-C6-C7 -162°; N2-C4-C12-C13 54°; C4-C12-C13-N14 -171°; C15 on C16 equatorial; C13 on C21 equatorial, 0.00
- 2: C1-N2-C4-C5 -3°; C4-C5-C6-C7 -164°; N2-C4-C12-C13 83°; C4-C12-C13-N14 -60°; C15 on C16 equatorial; C13 on C21 equatorial, 0.04
- 3: C1-N2-C4-C5 -137°; C4-C5-C6-C7 -48°; N2-C4-C12-C13 49°; C4-C12-C13-N14 -163°; C15 on C16 equatorial; C13 on C21 equatorial, 2.51
- 4: C1-N2-C4-C5 6°; C4-C5-C6-C7 146°; N2-C4-C12-C13 94°; C4-C12-C13-N14 51°; C15 on C16 equatorial; C13 on C21 equatorial, 3.71

## CN(C)/C(=C/c1cccnn1)C[C@@H]1NC[C@H]2CCCC[C@H]21

- 1: C1-N2-C4-C5 -164°; C4-C5-C6-C7 -166°; N2-C4-C12-C13 91°; C4-C12-C13-N14 -74°; C15 on C16 axial; C13 on C21 equatorial, 0.00
- 2: C1-N2-C4-C5 -147°; C4-C5-C6-C7 -62°; N2-C4-C12-C13 66°; C4-C12-C13-N14 179°; C15 on C16 axial; C13 on C21 equatorial, 1.57
- 3: C1-N2-C4-C5 140°; C4-C5-C6-C7 166°; N2-C4-C12-C13 -74°; C4-C12-C13-N14 70°; C15 on C16 axial; C13 on C21 equatorial, 1.87
- 4: C1-N2-C4-C5 -1°; C4-C5-C6-C7 -161°; N2-C4-C12-C13 64°; C4-C12-C13-N14 -176°, 2.23
- 5: C1-N2-C4-C5 137°; C4-C5-C6-C7 56°; N2-C4-C12-C13 -73°; C4-C12-C13-N14 65°; C15 on C16 axial; C13 on C21 equatorial, 4.15

## CN(C)/C(=C\c1cccnn1)C[C@@H]1NC[C@@H]2CCCC[C@H]21

- 1: C1-N2-C4-C5 150°; C4-C5-C6-C7 162°; N2-C4-C12-C13 -56°; C4-C12-C13-N14 -55°; C15 on C16 equatorial; C13 on C21 equatorial, 0.00
- 2: C1-N2-C4-C5 -159°; C4-C5-C6-C7 21°; N2-C4-C12-C13 71°; C4-C12-C13-N14 -167°; C15 on C16 equatorial; C13 on C21 equatorial, 0.03
- 3: C1-N2-C4-C5 -159°; C4-C5-C6-C7 19°; N2-C4-C12-C13 71°; C4-C12-C13-N14 -174°; C15 on C16 equatorial; C13 on C21 equatorial, 0.30
- 4: C1-N2-C4-C5 -152°; C4-C5-C6-C7 31°; N2-C4-C12-C13 78°; C4-C12-C13-N14 56°; C15 on C16 equatorial; C13 on C21 equatorial, 1.32
- 5: C1-N2-C4-C5 28°; C4-C5-C6-C7 -165°; N2-C4-C12-C13 172°; C4-C12-C13-N14 -65°; C15 on C16 equatorial; C13 on C21 equatorial, 1.39